**Calculated conformers (isolated molecules, atoms numbered as in the SMILES, hydrogens last, machine-learned potential, ±0.1 kcal/mol)**

COc1ccc2nc(O)[nH]c2c1

conformer: shape | ΔE (kcal/mol)
- 1: C1-O2-C3-C4 -179°; N7-C8-O9-H18 0° | 0.00
- 2: C1-O2-C3-C4 0°; N7-C8-O9-H18 0° | 0.08
- 3: C1-O2-C3-C4 0°; N7-C8-O9-H18 -180° | 6.81
- 4: C1-O2-C3-C4 180°; N7-C8-O9-H18 -179° | 6.82

C=C[C@H](OC(=O)CCCO)C1CCC1

- 1: C1-C2-C3-O4 -127°; C2-C3-O4-C5 142°; C3-O4-C5-O6 -1°; O4-C5-C7-C8 177°; C5-C7-C8-C9 -71° | 0.00
- 2: C1-C2-C3-O4 -126°; C2-C3-O4-C5 141°; C3-O4-C5-O6 1°; O4-C5-C7-C8 -94°; C5-C7-C8-C9 79° | 0.01
- 3: C1-C2-C3-O4 -115°; C2-C3-O4-C5 88°; C3-O4-C5-O6 3°; O4-C5-C7-C8 -166°; C5-C7-C8-C9 68° | 0.70
- 4: C1-C2-C3-O4 -112°; C2-C3-O4-C5 -64°; C3-O4-C5-O6 3°; O4-C5-C7-C8 -153°; C5-C7-C8-C9 -73°; hydrogen bond O10-H···O6 1.86 Å | 0.98
- 5: C1-C2-C3-O4 -127°; C2-C3-O4-C5 126°; C3-O4-C5-O6 2°; O4-C5-C7-C8 -173°; C5-C7-C8-C9 179° | 1.09